Computed isomers (gas phase, 298.15 K):

C12H15BO4 (±1.1 kJ/mol)

isomer: relative enthalpy (kJ/mol)
- COC(=O)[C@H]1Cc2ccccc2[C@]1(C)B(O)O: 0
- COC(=O)[C@H]1Cc2ccccc2[C@@]1(C)B(O)O: 6

C10H17NO3 (±3 kJ/mol)

- CC(=O)N[C@H]1C[C@H](O)[C@@H]2OCCC[C@@H]21: 0
- CC(=O)C[C@H]1C[C@@H]1C[C@H](O)NC(C)=O: 37
- C1CC[C@H]2[C@H]3OCOC[C@H]3N[C@H]2OC1: 130
- O=[N+]([O-])[C@H]1CCCC[C@H]2CCO[C@@H]2C1: 310

C9H17NS (±2 kJ/mol)

- CC(C)[C@H]1CN[C@H]2SCC[C@H]21: 0
- CC(C)[C@]12CSC[C@H]1CCN2: 3

C14H26N2O4SSi (±4 kJ/mol)

- CSC[C@H](C)C[Si](C)(C)[C@H](O)[C@@H](N)c1onc(C(=O)O)c1C: 0
- C[Si](C)(C)[C@]1(CO)CCCOC[C@H]1S(=O)(=O)Nc1ccc[nH]1: 6

C9H17N (±0.8 kJ/mol)

- CC/C=C/N(C)CC1CC1: 0
- CC/C=C\N(C)CC1CC1: 20

C11H8ClN (±2 kJ/mol)

- Clc1cnccc1-c1ccccc1: 0
- N#Cc1ccc(CC#CCCl)cc1: 180